Bond dissociation enthalpies (computed, gas phase, 298.15 K, some bonds left out, ±0.6 kcal/mol)

CC(C)CNC(=O)c1cccc(Br)c1:

| bond | radicals formed | bond dissociation enthalpy (kcal/mol) |
| --- | --- | --- |
| C-Br | CC(C)CNC(=O)c1c[c]ccc1 + bromine atom ([Br]) | 81.9 |
| C-C | isopropyl radical (C[CH]C) + [CH2]NC(=O)c1cccc(Br)c1 | 82.1 |
| C-C | methyl radical ([CH3]) + C[CH]CNC(=O)c1cccc(Br)c1 | 89.4 |
| C-H | CC(C)[CH]NC(=O)c1cccc(Br)c1 + hydrogen atom ([H]) | 93.5 |
| C-N | [CH2]C(C)C + [NH]C(=O)c1cccc(Br)c1 | 95.8 |
| C-N | CC(C)C[NH] + O=[C]c1cccc(Br)c1 | 97.0 |
| C-H | C[C](C)CNC(=O)c1cccc(Br)c1 + hydrogen atom ([H]) | 97.9 |
| C-C | CC(C)CN[C]=O + Brc1c[c]ccc1 | 100.9 |
| C-H | [CH2]C(C)CNC(=O)c1cccc(Br)c1 + hydrogen atom ([H]) | 101.8 |
| N-H | CC(C)C[N]C(=O)c1cccc(Br)c1 + hydrogen atom ([H]) | 106.4 |
| C-H | CC(C)CNC(=O)c1[c]ccc(Br)c1 + hydrogen atom ([H]) | 111.4 |
| C-H | CC(C)CNC(=O)c1[c]c(Br)ccc1 + hydrogen atom ([H]) | 111.9 |
| C-H | CC(C)CNC(=O)c1c[c]cc(Br)c1 + hydrogen atom ([H]) | 112.9 |
| C-H | CC(C)CNC(=O)c1cc[c]c(Br)c1 + hydrogen atom ([H]) | 114.2 |

O=[N+]([O-])C1CCC(c2ccc(F)cc2)CC1:

| bond | radicals formed | bond dissociation enthalpy (kcal/mol) |
| --- | --- | --- |
| C-N | O=[N+][O-] + Fc1ccc(C2CC[CH]CC2)cc1 | 62.9 |
| C-H | O=[N+]([O-])C1CC[C](c2ccc(F)cc2)CC1 + hydrogen atom ([H]) | 89.3 |
| C-H | O=[N+]([O-])[C]1CCC(c2ccc(F)cc2)CC1 + hydrogen atom ([H]) | 94.5 |
| C-H | O=[N+]([O-])C1C[CH]C(c2ccc(F)cc2)CC1 + hydrogen atom ([H]) | 99.1 |
| C-H | O=[N+]([O-])C1[CH]CC(c2ccc(F)cc2)CC1 + hydrogen atom ([H]) | 99.3 |
| C-C | O=[N+]([O-])C1CC[CH]CC1 + Fc1cc[c]cc1 | 102.8 |
| C-H | O=[N+]([O-])C1CCC(c2[c]cc(F)cc2)CC1 + hydrogen atom ([H]) | 112.1 |
| C-H | O=[N+]([O-])C1CCC(c2c[c]c(F)cc2)CC1 + hydrogen atom ([H]) | 115.1 |
| C-F | O=[N+]([O-])C1CCC(c2cc[c]cc2)CC1 + fluorine atom ([F]) | 126.6 |

COc1cnc(OC(C)=O)cn1:

| bond | radicals formed | bond dissociation enthalpy (kcal/mol) |
| --- | --- | --- |
| C-O | methyl radical ([CH3]) + CC(=O)Oc1cnc([O])cn1 | 71.3 |
| C-O | COc1cnc([O])cn1 + acetyl radical (C[C]=O) | 74.6 |
| C-C | COc1cnc(O[C]=O)cn1 + methyl radical ([CH3]) | 93.5 |
| C-H | [CH2]C(=O)Oc1cnc(OC)cn1 + hydrogen atom ([H]) | 98.7 |
| C-O | COc1cn[c]cn1 + CC([O])=O | 98.8 |
| C-H | [CH2]Oc1cnc(OC(C)=O)cn1 + hydrogen atom ([H]) | 98.9 |
| C-O | methoxy radical (C[O]) + CC(=O)Oc1cn[c]cn1 | 104.6 |
| C-H | COc1[c]nc(OC(C)=O)cn1 + hydrogen atom ([H]) | 108.6 |
| C-H | COc1cnc(OC(C)=O)[c]n1 + hydrogen atom ([H]) | 109.0 |

CN(C)N1CCCO1:

| bond | radicals formed | bond dissociation enthalpy (kcal/mol) |
| --- | --- | --- |
| N-N | C[N]C + C1C[N]OC1 | 46.5 |
| C-N | methyl radical ([CH3]) + C[N]N1CCCO1 | 65.7 |
| C-H | CN(C)N1[CH]CCO1 + hydrogen atom ([H]) | 92.9 |
| C-H | [CH2]N(C)N1CCCO1 + hydrogen atom ([H]) | 95.9 |
| C-H | CN(C)N1C[CH]CO1 + hydrogen atom ([H]) | 98.6 |